## Computed conformers (gas phase, atoms numbered as in the SMILES, hydrogens last, from a machine-learned potential, ±0.4 kJ/mol)

### C=CC/C=N/CC#N

conformer: shape | ΔE (kJ/mol)
1: C1-C2-C3-C4 -116°; C2-C3-C4-N5 -116°; C4-N5-C6-C7 -120° | 0.0
2: C1-C2-C3-C4 -115°; C2-C3-C4-N5 -115°; C4-N5-C6-C7 121° | 0.1
3: C1-C2-C3-C4 19°; C2-C3-C4-N5 -116°; C4-N5-C6-C7 -116° | 2.0
4: C1-C2-C3-C4 -14°; C2-C3-C4-N5 119°; C4-N5-C6-C7 -119° | 2.3

### C=CC/C=N\CC#N

1: C1-C2-C3-C4 -109°; C2-C3-C4-N5 -111°; C4-N5-C6-C7 65° | 0.0
2: C1-C2-C3-C4 -9°; C2-C3-C4-N5 89°; C4-N5-C6-C7 80° | 0.7
3: C1-C2-C3-C4 -116°; C2-C3-C4-N5 124°; C4-N5-C6-C7 -67° | 2.1
4: C1-C2-C3-C4 122°; C2-C3-C4-N5 -85°; C4-N5-C6-C7 -74° | 2.2

### C=C[C@H]1C=C(c2ccc(C(F)(F)F)cc2)C1

1: C1-C2-C3-C4 130°; C4-C5-C6-C7 179°; C8-C9-C10-F11 28° | 0.0
2: C1-C2-C3-C4 2°; C4-C5-C6-C7 179°; C8-C9-C10-F11 -98° | 1.3
3: C1-C2-C3-C4 3°; C4-C5-C6-C7 -176°; C8-C9-C10-F11 -147° | 1.4